Reaction energies, calculated (gas phase, 298.15 K, machine-learned potential, ±2 kJ/mol)

reaction: type, ΔH (kJ/mol)
CCC1CCC(O)C1 -> CCC1CC=CC1 + O: loss of water, 37
CCC1CCC(O)C1 -> CCC1CCC(=O)C1 + [H][H]: loss of hydrogen from the alcohol, 47
CCC1CCC(O)C1 + ClCl -> CC(Cl)C1CCC(O)C1 + Cl: chlorination of a saturated carbon, -137
CCC1CCC(O)C1 -> CCC1C=CCC1 + O: loss of water, 36
CCC1CCC(O)C1 + ClCl -> CCC1CCC(O)C1Cl + Cl: chlorination of a saturated carbon, -138
CCC1CCC(O)C1 + C -> CC + CC1CCC(O)C1: exchange of groups with methane, 11
CS(=O)CCOO + ClCl -> CS(=O)C(Cl)COO + Cl: chlorination of a saturated carbon, -113
CS(=O)CCOO + C -> CCOO + CS(C)=O: exchange of groups with methane, 25
CS(=O)CCOO + ClCl -> CS(=O)CC(Cl)OO + Cl: chlorination of a saturated carbon, -122
CS(=O)CCOO + C -> CCS(C)=O + COO: exchange of groups with methane, 34
CS(=O)CCOO -> CS(=O)CC=O + O: loss of water from the hydroperoxide, -222
CS(=O)CCOO + [H][H] -> CS(=O)CCO + O: reduction of the hydroperoxide with hydrogen, -313
CS(=O)CCOO + CSC -> CS(=O)CCO + CS(C)=O: oxidation of dimethyl sulfide by the hydroperoxide, -185
NCC(O)C(=O)OCS -> NC=CC(=O)OCS + O: loss of water, -10
NCC(O)C(=O)OCS + ClCl -> NC(Cl)C(O)C(=O)OCS + Cl: chlorination of a saturated carbon, -131
NCC(O)C(=O)OCS + ClCl -> NCC(O)C(=O)OC(S)Cl + Cl: chlorination of a saturated carbon, -104
NCC(O)C(=O)OCS + O -> NCC(O)C(=O)O + OCS: hydrolysis of the C(=O)-O bond, 8
NCC(O)C(=O)OCS -> NCC(=O)C(=O)OCS + [H][H]: loss of hydrogen from the alcohol, 99
NCC(O)C(=O)OCS + C -> CC(=O)OCS + NCCO: exchange of groups with methane, 21
NCC(O)C(=O)OCS + C -> CC(O)CN + O=COCS: exchange of groups with methane, 34
C=CCC(O)C=CCN + Cl -> C=CCC(O)CC(Cl)CN: addition of hydrogen chloride to the C=C bond, -71
C=CCC(O)C=CCN + Cl -> NCC=CC(O)CCCCl: addition of hydrogen chloride to the C=C bond, -61
C=CCC(O)C=CCN -> C=CC=CC=CCN + O: loss of water, 6
C=CCC(O)C=CCN + C=CC=C -> C=CCC(O)C1CC=CCC1CN: Diels-Alder reaction with 1,3-butadiene, -165
C=CCC(O)C=CCN + C -> C=CC + CC(O)C=CCN: exchange of groups with methane, 12
C=CCC(O)C=CCN + [H][H] -> CCCC(O)C=CCN: hydrogenation of the C=C bond, -125
C=CCC(O)C=CCN + ClCl -> C=CC(Cl)C(O)C=CCN + Cl: chlorination of a saturated carbon, -125
C=CCC(O)C=CCN + [H][H] -> C=CCC(O)CCCN: hydrogenation of the C=C bond, -123
CP(C)(=O)C=CBr + [H][H] -> CP(C)(=O)CCBr: hydrogenation of the C=C bond, -127
CP(C)(=O)C=CBr + Cl -> CP(C)(=O)C=CCl + Br: exchange of bromine for chlorine, 4
CP(C)(=O)C=CBr + Br -> CP(C)(=O)C(Br)CBr: addition of hydrogen bromide to the C=C bond, -67
CP(C)(=O)C=CBr + Cl -> CP(C)(=O)CC(Cl)Br: addition of hydrogen chloride to the C=C bond, -52
CP(C)(=O)C=CBr + Br -> CP(C)(=O)CC(Br)Br: addition of hydrogen bromide to the C=C bond, -58
CP(C)(=O)C=CBr + Cl -> CP(C)(=O)C(Cl)CBr: addition of hydrogen chloride to the C=C bond, -57
CP(C)(=O)C=CBr + O -> CP(C)(=O)CC(O)Br: addition of water to the C=C bond, -77
CP(C)(=O)C=CBr + ClCl -> CP(=O)(C=CBr)CCl + Cl: chlorination of a saturated carbon, -103
O=C(CS)NCS + C -> CCS + O=CNCS: exchange of groups with methane, 38
O=C(CS)NCS + ClCl -> O=C(NCS)C(S)Cl + Cl: chlorination of a saturated carbon, -103
O=C(CS)NCS + ClCl -> O=C(CS)NC(S)Cl + Cl: chlorination of a saturated carbon, -110
O=C(CS)NCS + C -> CC(=O)NCS + CS: exchange of groups with methane, 14
O=C(CS)NCS + O -> NCS + O=C(O)CS: hydrolysis of the C(=O)-N bond, 33
c1cnc2snnc2c1 + O[N+](=O)[O-] -> O=[N+]([O-])c1ccnc2snnc12 + O: nitration of the aromatic ring with nitric acid, -86
c1cnc2snnc2c1 + ClCl -> Clc1cnc2snnc2c1 + Cl: chlorination of the aromatic ring, -113
c1cnc2snnc2c1 + O[N+](=O)[O-] -> O=[N+]([O-])c1ccc2nnsc2n1 + O: nitration of the aromatic ring with nitric acid, -109
c1cnc2snnc2c1 + ClCl -> Clc1ccnc2snnc12 + Cl: chlorination of the aromatic ring, -112
BrC1CCCCN1 + ClCl -> ClC1CCCC(Br)N1 + Cl: chlorination of a saturated carbon, -130
BrC1CCCCN1 + ClCl -> ClC1CCCNC1Br + Cl: chlorination of a saturated carbon, -106
BrC1CCCCN1 + Cl -> ClC1CCCCN1 + Br: exchange of bromine for chlorine, 11
BrC1CCCCN1 -> C1=CNCCC1 + Br: loss of hydrogen bromide, 81
BrC1CCCCN1 + N -> NC1CCCCN1 + Br: exchange of bromine for amino, 32